# Computed vibrations (isolated molecules, harmonic)

## CN(C)[C@H]1C[C@H](C(F)(F)F)C(=O)O1, C7H10F3NO2

Harmonic vibrations (cm^-1): 43, 65, 81, 113, 146, 188, 228, 247, 272, 304, 312, 335, 413, 453, 504, 514, 548, 573, 608, 669, 727, 793, 798, 838, 936, 947, 977, 1021, 1073, 1086, 1120, 1124, 1157, 1187, 1198, 1206, 1231, 1255, 1297, 1301, 1331, 1352, 1378, 1410, 1431, 1445, 1481, 1494, 1502, 1510, 1518, 1532, 1849, 2987, 3005, 3092, 3093, 3095, 3099, 3119, 3132, 3135, 3157
Zero-point energy: 111.6 kcal/mol
Entropy at 298.15 K (vibrations below 60 cm^-1 counted as 60): 459.2 J/(mol K)
Rotational constants (GHz): 1.610, 0.499, 0.456

## CN(C)[C@H]1C[C@@H](C(F)(F)F)C(=O)O1, C7H10F3NO2

Harmonic vibrations (cm^-1): 37, 57, 73, 100, 146, 191, 204, 220, 249, 289, 328, 342, 415, 452, 476, 517, 553, 578, 627, 639, 684, 746, 817, 857, 914, 948, 1012, 1026, 1073, 1099, 1123, 1145, 1156, 1183, 1190, 1215, 1230, 1254, 1298, 1310, 1317, 1349, 1375, 1418, 1444, 1452, 1487, 1492, 1500, 1513, 1515, 1531, 1854, 3001, 3011, 3069, 3078, 3093, 3100, 3108, 3132, 3145, 3162
Zero-point energy: 111.4 kcal/mol
Entropy at 298.15 K (vibrations below 60 cm^-1 counted as 60): 464.7 J/(mol K)
Rotational constants (GHz): 1.591, 0.486, 0.437

## CN(C)[C@H]1C[C@H](C(N)=O)OC1=O, C7H12N2O3

Harmonic vibrations (cm^-1): 47, 53, 74, 97, 176, 205, 231, 244, 305, 344, 366, 377, 388, 438, 472, 508, 548, 586, 629, 684, 727, 774, 815, 850, 907, 983, 1020, 1053, 1071, 1083, 1106, 1123, 1130, 1158, 1190, 1197, 1231, 1292, 1306, 1324, 1340, 1358, 1403, 1408, 1445, 1475, 1490, 1500, 1508, 1518, 1532, 1615, 1774, 1847, 2993, 3002, 3038, 3085, 3088, 3096, 3116, 3121, 3129, 3162, 3598, 3737
Zero-point energy: 125.1 kcal/mol
Entropy at 298.15 K (vibrations below 60 cm^-1 counted as 60): 453.0 J/(mol K)
Rotational constants (GHz): 1.764, 0.622, 0.563

## CN(C)[C@H]1C[C@@H](C(N)=O)OC1=O, C7H12N2O3

Harmonic vibrations (cm^-1): 41, 56, 81, 106, 165, 203, 229, 243, 287, 301, 333, 376, 386, 418, 472, 493, 553, 608, 630, 651, 730, 760, 814, 861, 920, 991, 1019, 1067, 1072, 1092, 1116, 1123, 1134, 1170, 1194, 1197, 1228, 1294, 1308, 1330, 1343, 1360, 1402, 1423, 1445, 1475, 1489, 1498, 1508, 1518, 1532, 1616, 1775, 1848, 2994, 3004, 3036, 3075, 3085, 3086, 3094, 3121, 3130, 3162, 3602, 3742
Zero-point energy: 125.0 kcal/mol
Entropy at 298.15 K (vibrations below 60 cm^-1 counted as 60): 455.0 J/(mol K)
Rotational constants (GHz): 1.905, 0.571, 0.515

## CN(C)[C@H]1C[C@H](C2CC2)OC1=O, C9H15NO2

Harmonic vibrations (cm^-1): 53, 77, 91, 103, 178, 205, 236, 245, 263, 294, 345, 388, 428, 474, 509, 558, 602, 699, 759, 764, 807, 815, 839, 901, 935, 944, 995, 1028, 1051, 1065, 1070, 1074, 1091, 1120, 1126, 1138, 1144, 1179, 1196, 1202, 1206, 1230, 1241, 1303, 1313, 1328, 1353, 1392, 1401, 1423, 1444, 1469, 1473, 1488, 1497, 1506, 1518, 1520, 1532, 1834, 2992, 3002, 3056, 3076, 3083, 3086, 3090, 3118, 3124, 3137, 3148, 3152, 3160, 3235, 3249
Zero-point energy: 147.5 kcal/mol
Entropy at 298.15 K (vibrations below 60 cm^-1 counted as 60): 447.0 J/(mol K)
Rotational constants (GHz): 1.908, 0.609, 0.588

## CN(C)[C@H]1C[C@@H](C2CC2)OC1=O, C9H15NO2

Harmonic vibrations (cm^-1): 51, 66, 82, 110, 169, 194, 228, 242, 259, 301, 338, 379, 415, 420, 490, 533, 612, 644, 728, 781, 815, 839, 857, 904, 935, 953, 984, 1029, 1050, 1059, 1072, 1078, 1098, 1122, 1132, 1137, 1167, 1192, 1201, 1205, 1221, 1229, 1242, 1298, 1310, 1329, 1344, 1362, 1403, 1444, 1462, 1475, 1476, 1489, 1496, 1507, 1518, 1523, 1532, 1834, 2997, 3003, 3018, 3032, 3071, 3083, 3090, 3117, 3126, 3138, 3146, 3153, 3169, 3235, 3248
Zero-point energy: 147.2 kcal/mol
Entropy at 298.15 K (vibrations below 60 cm^-1 counted as 60): 452.4 J/(mol K)
Rotational constants (GHz): 2.169, 0.517, 0.467